## (KI)4 clusters by shape (±0.017 eV), computed

| shape | neighbours per atom | length × width × height (Å) | energy above the lowest (eV) |
| --- | --- | --- | --- |
| flat ring | 2.0 | 7.8 × 7.7 × 0.0 | 1.19 |
| cube | 3.0 | 3.6 × 3.6 × 3.6 | 0.00 |
| flat sheet | 2.5 | 10.0 × 3.7 × 0.1 | 0.81 |

Lowest (Å):
K 0.168 0.167 0.155
I -0.017 -0.000 3.497
I -0.011 3.509 -0.062
K 0.166 3.342 3.282
I 3.511 -0.018 -0.041
K 3.326 0.183 3.302
K 3.331 3.327 0.142
I 3.507 3.525 3.485